Calculated electron affinities of radicals (isolated molecules, 298.15 K, from a machine-learned potential, ±0.6 kcal/mol):

radical: anion | electron affinity (kcal/mol)
- N#C[CH]C1CCC1c1ccc([N+](=O)[O-])cc1: N#C[CH-]C1CCC1c1ccc([N+](=O)[O-])cc1 | 48.0